Reaction enthalpies from bond strengths, computed (gas phase, 298.15 K, bond dissociation enthalpies in kJ/mol, ±2 kJ/mol):

N#CC(N)(CB(O)O)c1ccccc1 + ammonia, N → NCB(O)O + N#CC(N)c1ccccc1
Broken: C-C in N#CC(N)(CB(O)O)c1ccccc1 261.6, N-H in ammonia, N 448.6
Formed: C-N in NCB(O)O 342.1, C-H in N#CC(N)c1ccccc1 306.0
ΔH = 710.2 - 648.1 = 62.1 kJ/mol

C#CCCC(=O)NCC(F)(F)F + hydrogen peroxide, OO → hydroxyacetylene, C#CO + O=C(CCO)NCC(F)(F)F
Broken: C-C in C#CCCC(=O)NCC(F)(F)F 523.3, O-O in hydrogen peroxide, OO 209.5
Formed: C-O in hydroxyacetylene, C#CO 512.3, C-O in O=C(CCO)NCC(F)(F)F 404.3
ΔH = 732.8 - 916.6 = -183.8 kJ/mol

C#Cc1ccc(O)nn1 + chloromethane, CCl → methanol, CO + C#Cc1ccc(Cl)nn1
Broken: O-C in C#Cc1ccc(O)nn1 486.6, C-Cl in chloromethane, CCl 349.7
Formed: O-C in methanol, CO 384.1, C-Cl in C#Cc1ccc(Cl)nn1 389.1
ΔH = 836.3 - 773.2 = 63.1 kJ/mol

COOCCCCS + hydrogen peroxide, OO → OCCS + COOCCO
Broken: C-C in COOCCCCS 375.3, O-O in hydrogen peroxide, OO 209.5
Formed: C-O in OCCS 396.9, C-O in COOCCO 402.9
ΔH = 584.8 - 799.8 = -215.0 kJ/mol

C#Cc1cccnc1C(N)=O + chloromethane, CCl → C#Cc1cccnc1C(=O)NC + hydrogen chloride, Cl
Broken: N-H in C#Cc1cccnc1C(N)=O 485.3, C-Cl in chloromethane, CCl 349.7
Formed: N-C in C#Cc1cccnc1C(=O)NC 414.0, H-Cl in hydrogen chloride, Cl 431.1
ΔH = 835.0 - 845.1 = -10.1 kJ/mol